Reaction enthalpies from bond strengths (calculated, isolated molecules, 298.15 K, bond dissociation enthalpies in kJ/mol, from a machine-learned potential, ±2 kJ/mol)

C#CN1CC(C(N)=O)CC1=O + hydrogen peroxide, OO -> NC(=O)C1CC(=O)N(O)C1 + hydroxyacetylene, C#CO
Broken: N-C in C#CN1CC(C(N)=O)CC1=O 513.1, O-O in hydrogen peroxide, OO 209.5
Formed: N-O in NC(=O)C1CC(=O)N(O)C1 288.0, C-O in hydroxyacetylene, C#CO 512.3
ΔH = 722.6 - 800.3 = -77.7 kJ/mol